**Dissociation curves, calculated (isolated molecules, molecules kept rigid in the shapes that they have in contact, zero with the same shapes far apart, machine-learned potential, ±0.1 kcal/mol)**

**CC(O)(O)CN and c1cnc[nH]1, H···N**

distance (Å): energy (kcal/mol)
1.48: -4.2
1.68: -10.1
1.88: -11.4
2.08: -10.7
2.28: -9.3
2.58: -7.1
2.88: -5.2
3.38: -3.1
3.88: -1.9
4.88: -0.8
5.88: -0.4
7.88: -0.1

**hydroxylamine (NO) and cyclopentane (C1CCCC1), O···C**

3.11: -1.0
3.31: -2.0
3.51: -2.2
3.71: -2.1
3.91: -1.8
4.21: -1.4
4.51: -1.0
5.01: -0.6
5.51: -0.3
6.51: -0.1
7.51: -0.1
9.51: 0.0

**c1cnc[nH]1 and N-methylacetamide (CNC(C)=O), H···O**

1.46: -4.2
1.66: -9.0
1.86: -10.1
2.06: -9.5
2.26: -8.4
2.56: -6.5
2.86: -5.0
3.36: -3.3
3.86: -2.2
4.86: -1.2
5.86: -0.7
7.86: -0.3

**dimethyl sulfide (CSC) and dimethyl sulfoxide (CS(C)=O), S···S**

3.84: -4.0
4.04: -6.2
4.24: -6.7
4.44: -6.4
4.64: -5.8
4.94: -4.6
5.24: -3.5
5.74: -2.2
6.24: -1.4
7.24: -0.7
8.24: -0.3
10.24: -0.1

**benzonitrile (N#Cc1ccccc1) and [SiH4], C···Si**

3.20: -1.1
3.40: -2.1
3.60: -2.3
3.80: -2.2
4.00: -1.9
4.30: -1.4
4.60: -1.0
5.10: -0.6
5.60: -0.3
6.60: -0.1
7.60: -0.1
9.60: 0.0

**pyrrole (c1cc[nH]c1) and glyoxal (O=CC=O), C···C**

2.71: -2.6
2.91: -5.7
3.11: -6.3
3.31: -6.0
3.51: -5.2
3.81: -4.0
4.11: -2.9
4.61: -1.8
5.11: -1.1
6.11: -0.5
7.11: -0.2
9.11: -0.1